Computed electron affinities of radicals (isolated molecules, 298.15 K, machine-learned potential, ±0.5 kcal/mol):

{"radical": "CC(C)c1ccc([NH])cn1", "anion": "CC(C)c1ccc([NH-])cn1", "electron_affinity_kcal_per_mol": 41.8}